# Geometry of CP(C)CC(=O)[C@H](NN)[P@](C)c1nonc1P(C)C, C10H21N4O2P3 (computed, isolated molecules, Å, at the energy minimum)

Rotational constants (GHz): 0.425, 0.199, 0.177

40
C10H21N4O2P3
C 1.805 1.253 -1.656
P -2.581 -0.426 2.226
N -0.816 -1.476 -1.966
H -2.259 1.606 3.509
H -2.152 0.569 -3.167
P 2.399 0.741 -0.009
H -3.657 -2.281 3.358
H 4.142 2.423 -0.418
H -1.227 -2.397 -1.853
H 2.804 3.068 0.557
N 0.418 1.725 -3.330
H -1.660 0.198 4.415
H -2.243 -0.783 -0.652
H -3.297 1.170 -1.934
H 0.808 -1.738 -3.071
P -1.058 1.172 -1.070
H -1.917 -2.255 3.727
H 3.228 -1.327 -0.943
C -0.782 -0.409 1.756
C -2.664 -2.112 2.944
C -1.158 -0.682 -0.805
H 0.937 -2.379 -1.551
H -0.511 0.634 1.588
H -0.170 -0.829 2.554
N 2.573 1.565 -2.660
C -0.558 -1.203 0.504
H -2.492 -2.851 2.161
C 3.441 2.201 0.385
H 4.259 -0.746 0.370
C 0.440 1.346 -2.083
O -0.023 -2.294 0.525
C -2.454 0.565 3.762
H -3.402 0.519 4.296
H -2.271 2.308 -2.821
O 1.737 1.863 -3.708
H 4.380 -0.008 -1.246
H 3.991 1.996 1.303
C -2.316 1.311 -2.388
C 3.701 -0.445 -0.517
N 0.604 -1.590 -2.093